**Calculated conformers (isolated molecules, atoms numbered as in the SMILES, hydrogens last, ±0.4 kJ/mol)**

**CNc1cnsn1**

conformer: shape | ΔE (kJ/mol)
1: C1-N2-C3-C4 168° | 0.0
2: C1-N2-C3-C4 22° | 3.6

**Cc1cccc(OCBr)c1**

1: C5-C6-O7-C8 5°; C6-O7-C8-Br9 -79° | 0.0
2: C5-C6-O7-C8 174°; C6-O7-C8-Br9 79° | 0.0
3: C5-C6-O7-C8 0°; C6-O7-C8-Br9 -180° | 14.7
4: C5-C6-O7-C8 -179°; C6-O7-C8-Br9 180° | 15.1

**N#Cc1ccnc(S)n1**

1: N6-C7-S8-H12 -180° | 0.0
2: N6-C7-S8-H12 0° | 0.6

**CP(C)[C@H](O)[C@H](O)Cc1cccs1**

1: C1-P2-C4-O5 -70°; P2-C4-O5-H21 -61°; P2-C4-C6-O7 176°; C4-C6-O7-H23 -38°; C4-C6-C8-C9 60°; hydrogen bond O7-H···O5 2.19 Å | 0.0
2: C1-P2-C4-O5 41°; P2-C4-O5-H21 -82°; P2-C4-C6-O7 66°; C4-C6-O7-H23 179°; C4-C6-C8-C9 180°; hydrogen bond O5-H···O7 2.28 Å | 1.6
3: C1-P2-C4-O5 -70°; P2-C4-O5-H21 -55°; P2-C4-C6-O7 175°; C4-C6-O7-H23 -40°; C4-C6-C8-C9 64°; hydrogen bond O7-H···O5 2.18 Å | 3.4
4: C1-P2-C4-O5 40°; P2-C4-O5-H21 56°; P2-C4-C6-O7 65°; C4-C6-O7-H23 51°; C4-C6-C8-C9 -61° | 7.3
5: C1-P2-C4-O5 33°; P2-C4-O5-H21 -83°; P2-C4-C6-O7 68°; C4-C6-O7-H23 -80°; C4-C6-C8-C9 -54° | 8.2